# Computed electron affinities of radicals (isolated molecules, 298.15 K, ±2 kJ/mol)

radical: anion; electron affinity (kJ/mol)
[O]B(O)c1cc(=O)cco1: O=c1ccoc(B([O-])O)c1; 372